Bond dissociation enthalpy by substituent (computed, gas phase, 298.15 K, machine-learned potential, ±0.6 kcal/mol):

substituent	molecule	product	bond dissociation enthalpy (kcal/mol)
cyclopropyl	N#Cc1cccc2cc(C3CC3)[nH]c12	N#Cc1[c]ccc2cc(C3CC3)[nH]c12 + [H]	114.5
aminomethyl	N#Cc1cccc2cc(CN)[nH]c12	N#Cc1[c]ccc2cc(CN)[nH]c12 + [H]	114.7
tert-butyl	CC(C)(C)c1cc2cccc(C#N)c2[nH]1	CC(C)(C)c1cc2cc[c]c(C#N)c2[nH]1 + [H]	114.7
isopropyl	CC(C)c1cc2cccc(C#N)c2[nH]1	CC(C)c1cc2cc[c]c(C#N)c2[nH]1 + [H]	114.7
benzyl	N#Cc1cccc2cc(Cc3ccccc3)[nH]c12	N#Cc1[c]ccc2cc(Cc3ccccc3)[nH]c12 + [H]	114.7
ethyl	CCc1cc2cccc(C#N)c2[nH]1	CCc1cc2cc[c]c(C#N)c2[nH]1 + [H]	114.7
methyl	Cc1cc2cccc(C#N)c2[nH]1	Cc1cc2cc[c]c(C#N)c2[nH]1 + [H]	114.7
vinyl	C=Cc1cc2cccc(C#N)c2[nH]1	C=Cc1cc2cc[c]c(C#N)c2[nH]1 + [H]	114.8
hydroxymethyl	N#Cc1cccc2cc(CO)[nH]c12	N#Cc1[c]ccc2cc(CO)[nH]c12 + [H]	114.8
H	N#Cc1cccc2cc[nH]c12	N#Cc1[c]ccc2cc[nH]c12 + [H]	114.8
methoxycarbonyl	COC(=O)c1cc2cccc(C#N)c2[nH]1	COC(=O)c1cc2cc[c]c(C#N)c2[nH]1 + [H]	114.8
acetyl	CC(=O)c1cc2cccc(C#N)c2[nH]1	CC(=O)c1cc2cc[c]c(C#N)c2[nH]1 + [H]	114.8
phenyl	N#Cc1cccc2cc(-c3ccccc3)[nH]c12	N#Cc1[c]ccc2cc(-c3ccccc3)[nH]c12 + [H]	114.8
dimethylamino	CN(C)c1cc2cccc(C#N)c2[nH]1	CN(C)c1cc2cc[c]c(C#N)c2[nH]1 + [H]	114.8
mercapto	N#Cc1cccc2cc(S)[nH]c12	N#Cc1[c]ccc2cc(S)[nH]c12 + [H]	114.8
ethynyl	C#Cc1cc2cccc(C#N)c2[nH]1	C#Cc1cc2cc[c]c(C#N)c2[nH]1 + [H]	114.8
carboxy	N#Cc1cccc2cc(C(=O)O)[nH]c12	N#Cc1[c]ccc2cc(C(=O)O)[nH]c12 + [H]	114.8
carbamoyl	N#Cc1cccc2cc(C(N)=O)[nH]c12	N#Cc1[c]ccc2cc(C(N)=O)[nH]c12 + [H]	114.8
formyl	N#Cc1cccc2cc(C=O)[nH]c12	N#Cc1[c]ccc2cc(C=O)[nH]c12 + [H]	114.8
methylthio	CSc1cc2cccc(C#N)c2[nH]1	CSc1cc2cc[c]c(C#N)c2[nH]1 + [H]	114.8
acetamido	CC(=O)Nc1cc2cccc(C#N)c2[nH]1	CC(=O)Nc1cc2cc[c]c(C#N)c2[nH]1 + [H]	114.8
amino	N#Cc1cccc2cc(N)[nH]c12	N#Cc1[c]ccc2cc(N)[nH]c12 + [H]	114.9
methoxy	COc1cc2cccc(C#N)c2[nH]1	COc1cc2cc[c]c(C#N)c2[nH]1 + [H]	114.9
acetoxy	CC(=O)Oc1cc2cccc(C#N)c2[nH]1	CC(=O)Oc1cc2cc[c]c(C#N)c2[nH]1 + [H]	114.9
bromo	N#Cc1cccc2cc(Br)[nH]c12	N#Cc1[c]ccc2cc(Br)[nH]c12 + [H]	114.9
chloro	N#Cc1cccc2cc(Cl)[nH]c12	N#Cc1[c]ccc2cc(Cl)[nH]c12 + [H]	114.9
methylsulfonyl	CS(=O)(=O)c1cc2cccc(C#N)c2[nH]1	CS(=O)(=O)c1cc2cc[c]c(C#N)c2[nH]1 + [H]	114.9
hydroxy	N#Cc1cccc2cc(O)[nH]c12	N#Cc1[c]ccc2cc(O)[nH]c12 + [H]	114.9
trifluoromethyl	N#Cc1cccc2cc(C(F)(F)F)[nH]c12	N#Cc1[c]ccc2cc(C(F)(F)F)[nH]c12 + [H]	114.9
fluoro	N#Cc1cccc2cc(F)[nH]c12	N#Cc1[c]ccc2cc(F)[nH]c12 + [H]	114.9
cyano	N#Cc1cc2cccc(C#N)c2[nH]1	N#Cc1cc2cc[c]c(C#N)c2[nH]1 + [H]	115.0
nitro	N#Cc1cccc2cc([N+](=O)[O-])[nH]c12	N#Cc1[c]ccc2cc([N+](=O)[O-])[nH]c12 + [H]	115.0